Conformers, computed (isolated molecules, atoms numbered as in the SMILES, hydrogens last, from a machine-learned potential, ±0.1 kcal/mol):

CC#CC=C=CCc1ccc(F)cc1

| conformer | shape | relative energy (kcal/mol) |
| --- | --- | --- |
| 1 | C5-C6-C7-C8 1°; C6-C7-C8-C9 -99° | 0.00 |
| 2 | C5-C6-C7-C8 -113°; C6-C7-C8-C9 58° | 0.00 |
| 3 | C5-C6-C7-C8 115°; C6-C7-C8-C9 122° | 0.01 |
| 4 | C5-C6-C7-C8 -115°; C6-C7-C8-C9 59° | 0.02 |
| 5 | C5-C6-C7-C8 -120°; C6-C7-C8-C9 -109° | 0.39 |

CC#CCC=C=CBr

| conformer | shape | relative energy (kcal/mol) |
| --- | --- | --- |
| 1 | C3-C4-C5-C6 124° | 0.00 |
| 2 | C3-C4-C5-C6 -124° | 0.00 |
| 3 | C3-C4-C5-C6 126° | 0.09 |

15
CC#CCC=C=CBr conformer 1, 0.00 kcal/mol
C -2.855 1.934 -0.703
C -1.734 1.000 -0.756
C -0.812 0.224 -0.801
C 0.328 -0.693 -0.834
C 1.450 -0.216 0.056
C 1.972 -0.941 1.011
C 2.480 -1.670 1.960
Br 3.950 -2.830 1.656
H -3.787 1.407 -0.512
H -2.709 2.663 0.092
H -2.955 2.472 -1.644
H 0.699 -0.768 -1.859
H 0.019 -1.692 -0.529
H 1.824 0.787 -0.116
H 2.129 -1.679 2.979

15
CC#CCC=C=CBr conformer 2, 0.00 kcal/mol
C 1.439 2.499 2.022
C 0.665 1.749 1.037
C 0.030 1.137 0.215
C -0.744 0.368 -0.761
C -1.007 -1.039 -0.282
C -0.673 -2.105 -0.962
C -0.333 -3.154 -1.651
Br -1.497 -3.932 -2.930
H 1.224 3.563 1.950
H 2.506 2.356 1.865
H 1.197 2.171 3.031
H -0.221 0.336 -1.716
H -1.701 0.866 -0.933
H -1.497 -1.151 0.678
H 0.612 -3.665 -1.561

15
CC#CCC=C=CBr conformer 3, 0.09 kcal/mol
C 2.898 1.472 1.202
C 1.837 0.950 0.346
C 0.960 0.529 -0.367
C -0.112 -0.008 -1.206
C -0.782 -1.194 -0.554
C -2.072 -1.269 -0.350
C -3.355 -1.326 -0.147
Br -4.144 -0.685 1.454
H 3.785 1.707 0.617
H 3.174 0.743 1.961
H 2.572 2.380 1.706
H 0.305 -0.318 -2.166
H -0.854 0.763 -1.408
H -0.144 -2.013 -0.243
H -4.068 -1.732 -0.846

CC#CCC=C=CCC#N

| conformer | shape | relative energy (kcal/mol) |
| --- | --- | --- |
| 1 | C3-C4-C5-C6 -122°; C6-C7-C8-C9 -122° | 0.00 |
| 2 | C3-C4-C5-C6 124°; C6-C7-C8-C9 123° | 0.00 |
| 3 | C3-C4-C5-C6 -121°; C6-C7-C8-C9 123° | 0.07 |
| 4 | C3-C4-C5-C6 -120°; C6-C7-C8-C9 123° | 0.08 |
| 5 | C3-C4-C5-C6 -124°; C6-C7-C8-C9 121° | 0.13 |

19
CC#CCC=C=CCC#N conformer 1, 0.00 kcal/mol
C 0.431 -4.126 0.763
C -0.277 -2.852 0.666
C -0.863 -1.800 0.602
C -1.560 -0.517 0.499
C -1.215 0.203 -0.783
C -0.699 1.403 -0.816
C -0.164 2.595 -0.831
C 1.331 2.813 -0.821
C 1.750 3.627 0.323
N 2.064 4.278 1.225
H 0.732 -4.475 -0.223
H -0.205 -4.886 1.213
H 1.325 -4.023 1.375
H -2.638 -0.691 0.533
H -1.308 0.115 1.350
H -1.407 -0.322 -1.712
H -0.794 3.476 -0.854
H 1.849 1.857 -0.779
H 1.648 3.326 -1.729

19
CC#CCC=C=CCC#N conformer 2, 0.00 kcal/mol
C 1.721 2.234 3.181
C 1.451 1.056 2.362
C 1.244 0.082 1.682
C 0.969 -1.097 0.859
C -0.502 -1.225 0.538
C -0.968 -1.297 -0.680
C -1.426 -1.351 -1.903
C -1.832 -0.117 -2.674
C -1.095 -0.004 -3.936
N -0.512 0.062 -4.932
H 2.604 2.078 3.798
H 0.881 2.449 3.838
H 1.895 3.107 2.555
H 1.295 -1.991 1.395
H 1.541 -1.050 -0.067
H -1.189 -1.256 1.376
H -1.532 -2.306 -2.403
H -2.896 -0.150 -2.911
H -1.649 0.775 -2.078

19
CC#CCC=C=CCC#N conformer 3, 0.07 kcal/mol
C 1.071 -3.913 -1.266
C 1.337 -2.550 -0.815
C 1.562 -1.422 -0.454
C 1.815 -0.053 0.002
C 0.804 0.388 1.034
C 0.031 1.430 0.886
C -0.756 2.460 0.713
C -2.106 2.342 0.046
C -3.184 2.819 0.917
N -4.023 3.208 1.611
H 0.981 -3.947 -2.350
H 1.877 -4.582 -0.971
H 0.144 -4.287 -0.837
H 2.815 -0.000 0.437
H 1.794 0.632 -0.845
H 0.726 -0.208 1.936
H -0.452 3.444 1.050
H -2.132 2.934 -0.870
H -2.303 1.306 -0.221

19
CC#CCC=C=CCC#N conformer 4, 0.08 kcal/mol
C -0.016 1.280 4.023
C -0.152 0.289 2.959
C -0.264 -0.531 2.081
C -0.365 -1.504 0.992
C 0.641 -1.220 -0.098
C 0.309 -0.968 -1.336
C -0.042 -0.691 -2.565
C -0.329 0.717 -3.027
C 0.517 1.097 -4.162
N 1.184 1.380 -5.062
H 0.038 2.284 3.608
H -0.866 1.237 4.701
H 0.889 1.102 4.600
H -1.370 -1.492 0.571
H -0.192 -2.506 1.388
H 1.688 -1.220 0.183
H -0.135 -1.483 -3.298
H -0.165 1.421 -2.214
H -1.370 0.809 -3.342

CC#CCC=C=CCC(=O)O

| conformer | shape | relative energy (kcal/mol) |
| --- | --- | --- |
| 1 | C3-C4-C5-C6 -123°; C6-C7-C8-C9 -129°; C7-C8-C9-O10 -11°; C8-C9-O11-H21 179° | 0.00 |
| 2 | C3-C4-C5-C6 124°; C6-C7-C8-C9 128°; C7-C8-C9-O10 12°; C8-C9-O11-H21 -178° | 0.01 |
| 3 | C3-C4-C5-C6 -123°; C6-C7-C8-C9 -119°; C7-C8-C9-O10 124°; C8-C9-O11-H21 180° | 0.53 |
| 4 | C3-C4-C5-C6 -126°; C6-C7-C8-C9 -120°; C7-C8-C9-O10 121°; C8-C9-O11-H21 180° | 0.54 |

CC#CCC=C=CCO

| conformer | shape | relative energy (kcal/mol) |
| --- | --- | --- |
| 1 | C3-C4-C5-C6 -124°; C6-C7-C8-O9 119°; C7-C8-O9-H19 -58° | 0.00 |
| 2 | C3-C4-C5-C6 -119°; C6-C7-C8-O9 -120°; C7-C8-O9-H19 59° | 0.05 |
| 3 | C3-C4-C5-C6 124°; C6-C7-C8-O9 120°; C7-C8-O9-H19 -58° | 0.08 |
| 4 | C3-C4-C5-C6 -121°; C6-C7-C8-O9 -119°; C7-C8-O9-H19 57° | 0.09 |

19
CC#CCC=C=CCO conformer 1, 0.00 kcal/mol
C -3.558 0.118 -2.283
C -2.739 0.251 -1.082
C -2.069 0.352 -0.084
C -1.239 0.488 1.115
C 0.132 1.037 0.793
C 1.243 0.424 1.105
C 2.345 -0.220 1.401
C 3.003 -1.185 0.455
O 4.316 -0.768 0.106
H -3.964 1.083 -2.583
H -4.391 -0.559 -2.106
H -2.971 -0.276 -3.110
H -1.136 -0.478 1.608
H -1.738 1.157 1.818
H 0.173 1.989 0.278
H 2.837 -0.045 2.351
H 2.378 -1.316 -0.430
H 3.129 -2.154 0.934
H 4.247 0.105 -0.286

19
CC#CCC=C=CCO conformer 2, 0.05 kcal/mol
C 3.129 1.713 -2.027
C 2.135 1.606 -0.963
C 1.315 1.519 -0.082
C 0.325 1.378 0.988
C 0.228 -0.050 1.472
C -0.864 -0.764 1.397
C -1.947 -1.492 1.283
C -2.246 -2.319 0.065
O -3.466 -1.930 -0.550
H 3.340 0.736 -2.456
H 2.772 2.363 -2.824
H 4.061 2.126 -1.645
H 0.605 2.025 1.821
H -0.652 1.709 0.637
H 1.126 -0.490 1.890
H -2.682 -1.503 2.080
H -1.410 -2.258 -0.635
H -2.386 -3.362 0.343
H -3.386 -1.006 -0.794

19
CC#CCC=C=CCO conformer 3, 0.08 kcal/mol
C -3.025 1.045 3.306
C -1.811 0.648 2.599
C -0.803 0.329 2.018
C 0.405 -0.072 1.295
C 0.078 -0.741 -0.021
C 0.534 -0.321 -1.171
C 1.020 0.108 -2.309
C 2.316 -0.388 -2.885
O 2.133 -0.986 -4.160
H -3.911 0.740 2.752
H -3.066 0.585 4.291
H -3.060 2.125 3.433
H 1.035 0.797 1.111
H 0.979 -0.762 1.916
H -0.578 -1.603 0.014
H 0.467 0.835 -2.893
H 2.997 0.444 -3.054
H 2.788 -1.080 -2.184
H 1.502 -1.702 -4.056

19
CC#CCC=C=CCO conformer 4, 0.09 kcal/mol
C 2.872 -2.783 -2.208
C 1.772 -2.299 -1.379
C 0.867 -1.900 -0.689
C -0.231 -1.379 0.128
C -0.694 -0.026 -0.360
C -0.683 1.049 0.382
C -0.673 2.114 1.145
C -1.845 2.535 1.985
O -2.327 3.817 1.609
H 3.449 -1.949 -2.604
H 2.498 -3.367 -3.047
H 3.543 -3.413 -1.628
H 0.082 -1.302 1.169
H -1.066 -2.082 0.093
H -1.031 0.037 -1.388
H 0.201 2.756 1.162
H -1.545 2.635 3.027
H -2.632 1.780 1.925
H -2.556 3.777 0.678

CC#CCC=C=Cc1ccccc1

| conformer | shape | relative energy (kcal/mol) |
| --- | --- | --- |
| 1 | C3-C4-C5-C6 -122°; C6-C7-C8-C9 -2° | 0.00 |
| 2 | C3-C4-C5-C6 -121°; C6-C7-C8-C9 178° | 0.00 |
| 3 | C3-C4-C5-C6 -122°; C6-C7-C8-C9 -179° | 0.22 |
| 4 | C3-C4-C5-C6 -120°; C6-C7-C8-C9 -178° | 0.24 |